# Computed enthalpies of isomers (isolated molecules, 298.15 K)

## C8H11NO3 (±0.01 eV)

{"isomer": "C=C/C=C(/CCO)C(=O)C(N)=O", "relative_enthalpy_ev": 0.080}
{"isomer": "C=C/C=C(\\CCO)C(=O)C(N)=O", "relative_enthalpy_ev": 0.000}

## C7H9NO4 (±0.01 eV)

{"isomer": "CC(=O)C/C=N/C(=O)CC(=O)O", "relative_enthalpy_ev": 0.042}
{"isomer": "CC(=O)C/C=N\\C(=O)CC(=O)O", "relative_enthalpy_ev": 0.000}

## C12H16O3 (±0.03 eV)

{"isomer": "C=CCC[C@@](O)(OC)Oc1ccccc1", "relative_enthalpy_ev": 0.858}
{"isomer": "CC(C)[C@@H](O)C(=O)COc1ccccc1", "relative_enthalpy_ev": 0.394}
{"isomer": "O=C(CCc1ccccc1)[C@@H](O)CCO", "relative_enthalpy_ev": 0.049}
{"isomer": "Cc1ccc(CC(=O)[C@@H](O)CCO)cc1", "relative_enthalpy_ev": 0.000}

## C11H17N3O2 (±0.011 eV)

{"isomer": "C[C@@H]([C@@H]1CCOC1)[C@@H]1CCNc2nonc21", "relative_enthalpy_ev": 0.004}
{"isomer": "C[C@@H]([C@H]1CCOC1)[C@H]1CCNc2nonc21", "relative_enthalpy_ev": 0.003}
{"isomer": "C[C@@H]([C@H]1CCOC1)[C@@H]1CCNc2nonc21", "relative_enthalpy_ev": 0.001}
{"isomer": "C[C@@H]([C@@H]1CCOC1)[C@H]1CCNc2nonc21", "relative_enthalpy_ev": 0.000}

## C10H11BrFN7O4 (±0.014 eV)

{"isomer": "CO[C@@H]1CN(C#COC(=O)c2nnn[nH]2)N[C@]1(N)/C(Br)=C(/O)F", "relative_enthalpy_ev": 0.384}
{"isomer": "CO[C@@H]1CN(C#COC(=O)c2nnn[nH]2)N[C@@]1(N)/C(Br)=C(/O)F", "relative_enthalpy_ev": 0.368}
{"isomer": "CO[C@@H]1CN(C#COC(=O)c2nnn[nH]2)N[C@]1(N)/C(Br)=C(\\O)F", "relative_enthalpy_ev": 0.120}
{"isomer": "CO[C@@H]1CN(C#COC(=O)c2nnn[nH]2)N[C@@]1(N)/C(Br)=C(\\O)F", "relative_enthalpy_ev": 0.000}

## C5H6ClNO2 (±0.008 eV)

{"isomer": "O=C1N[C@@H]([C@H]2CO2)[C@H]1Cl", "relative_enthalpy_ev": 0.017}
{"isomer": "O=C1N[C@@H]([C@H]2CO2)[C@@H]1Cl", "relative_enthalpy_ev": 0.009}
{"isomer": "O=C1N[C@@H]([C@@H]2CO2)[C@@H]1Cl", "relative_enthalpy_ev": 0.002}
{"isomer": "O=C1N[C@@H]([C@@H]2CO2)[C@H]1Cl", "relative_enthalpy_ev": 0.000}